Bond dissociation enthalpy by substituent (calculated, gas phase, 298.15 K, from a machine-learned potential, ±0.6 kcal/mol):

{"substituent": "isopropyl", "molecule": "CC(C)c1ccc2cccc(N)c2c1", "product": "CC(C)c1ccc2cc[c]c(N)c2c1 + [H]", "bond_dissociation_enthalpy_kcal_per_mol": 113.2}
{"substituent": "benzyl", "molecule": "Nc1cccc2ccc(Cc3ccccc3)cc12", "product": "Nc1[c]ccc2ccc(Cc3ccccc3)cc12 + [H]", "bond_dissociation_enthalpy_kcal_per_mol": 113.2}
{"substituent": "methyl", "molecule": "Cc1ccc2cccc(N)c2c1", "product": "Cc1ccc2cc[c]c(N)c2c1 + [H]", "bond_dissociation_enthalpy_kcal_per_mol": 113.2}
{"substituent": "tert-butyl", "molecule": "CC(C)(C)c1ccc2cccc(N)c2c1", "product": "CC(C)(C)c1ccc2cc[c]c(N)c2c1 + [H]", "bond_dissociation_enthalpy_kcal_per_mol": 113.3}
{"substituent": "hydroxymethyl", "molecule": "Nc1cccc2ccc(CO)cc12", "product": "Nc1[c]ccc2ccc(CO)cc12 + [H]", "bond_dissociation_enthalpy_kcal_per_mol": 113.3}
{"substituent": "mercapto", "molecule": "Nc1cccc2ccc(S)cc12", "product": "Nc1[c]ccc2ccc(S)cc12 + [H]", "bond_dissociation_enthalpy_kcal_per_mol": 113.4}
{"substituent": "fluoro", "molecule": "Nc1cccc2ccc(F)cc12", "product": "Nc1[c]ccc2ccc(F)cc12 + [H]", "bond_dissociation_enthalpy_kcal_per_mol": 113.4}
{"substituent": "chloro", "molecule": "Nc1cccc2ccc(Cl)cc12", "product": "Nc1[c]ccc2ccc(Cl)cc12 + [H]", "bond_dissociation_enthalpy_kcal_per_mol": 113.4}
{"substituent": "ethynyl", "molecule": "C#Cc1ccc2cccc(N)c2c1", "product": "C#Cc1ccc2cc[c]c(N)c2c1 + [H]", "bond_dissociation_enthalpy_kcal_per_mol": 113.5}
{"substituent": "methoxycarbonyl", "molecule": "COC(=O)c1ccc2cccc(N)c2c1", "product": "COC(=O)c1ccc2cc[c]c(N)c2c1 + [H]", "bond_dissociation_enthalpy_kcal_per_mol": 113.6}
{"substituent": "methylsulfonyl", "molecule": "CS(=O)(=O)c1ccc2cccc(N)c2c1", "product": "CS(=O)(=O)c1ccc2cc[c]c(N)c2c1 + [H]", "bond_dissociation_enthalpy_kcal_per_mol": 113.7}
{"substituent": "nitro", "molecule": "Nc1cccc2ccc([N+](=O)[O-])cc12", "product": "Nc1[c]ccc2ccc([N+](=O)[O-])cc12 + [H]", "bond_dissociation_enthalpy_kcal_per_mol": 113.8}